## Reaction enthalpies from bond strengths, computed (gas phase, 298.15 K, bond dissociation enthalpies in kJ/mol, ±2 kJ/mol)

CC(=O)c1cccnn1 + hydrogen chloride (Cl) -> CC(=O)c1ccc(Cl)nn1 + hydrogen ([H][H]); broken C-H in CC(=O)c1cccnn1 457, Cl-H in hydrogen chloride (Cl) 431; formed C-Cl in CC(=O)c1ccc(Cl)nn1 389, H-H in hydrogen ([H][H]) 435; ΔH 888 - 824 = 64 kJ/mol